# Effects of one substituent, calculated (gas phase, 298.15 K, ±0.5 kcal/mol)

## Bond dissociation enthalpy

| substituent | molecule | product | bond dissociation enthalpy (kcal/mol) |
| --- | --- | --- | --- |
| carboxymethyl | CSC(N)CCC(=O)O | CS[CH]CCC(=O)O + [NH2] | 80.8 |
| methoxymethyl | COCCC(N)SC | COCC[CH]SC + [NH2] | 80.9 |
| H | CSC(C)N | C[CH]SC + [NH2] | 81.3 |
| allyl | C=CCCC(N)SC | C=CCC[CH]SC + [NH2] | 81.4 |
| 4-aminophenyl | CSC(N)Cc1ccc(N)cc1 | CS[CH]Cc1ccc(N)cc1 + [NH2] | 81.7 |
| 2-oxopropyl | CSC(N)CCC(C)=O | CS[CH]CCC(C)=O + [NH2] | 82.0 |

| substituent | molecule | product | bond dissociation enthalpy (kcal/mol) |
| --- | --- | --- | --- |
| H | CNS(=O)(=O)CC#N | CN[S](=O)=O + [CH2]C#N | 62.4 |
| trifluoromethyl | N#CCS(=O)(=O)NCC(F)(F)F | [CH2]C#N + O=[S](=O)NCC(F)(F)F | 62.7 |
| carboxy | N#CCS(=O)(=O)NCC(=O)O | [CH2]C#N + O=C(O)CN[S](=O)=O | 62.8 |
| tert-butyl | CC(C)(C)CNS(=O)(=O)CC#N | CC(C)(C)CN[S](=O)=O + [CH2]C#N | 62.8 |
| amino | N#CCS(=O)(=O)NCN | [CH2]C#N + NCN[S](=O)=O | 62.9 |
| cyclopropyl | N#CCS(=O)(=O)NCC1CC1 | [CH2]C#N + O=[S](=O)NCC1CC1 | 63.0 |
| vinyl | C=CCNS(=O)(=O)CC#N | C=CCN[S](=O)=O + [CH2]C#N | 63.1 |
| bromo | N#CCS(=O)(=O)NCBr | [CH2]C#N + O=[S](=O)NCBr | 63.2 |
| ethynyl | C#CCNS(=O)(=O)CC#N | C#CCN[S](=O)=O + [CH2]C#N | 63.3 |
| formyl | N#CCS(=O)(=O)NCC=O | [CH2]C#N + O=CCN[S](=O)=O | 63.5 |
| acetyl | CC(=O)CNS(=O)(=O)CC#N | CC(=O)CN[S](=O)=O + [CH2]C#N | 63.6 |
| fluoro | N#CCS(=O)(=O)NCF | [CH2]C#N + O=[S](=O)NCF | 63.8 |
| mercapto | N#CCS(=O)(=O)NCS | [CH2]C#N + O=[S](=O)NCS | 64.1 |
| methoxycarbonyl | COC(=O)CNS(=O)(=O)CC#N | COC(=O)CN[S](=O)=O + [CH2]C#N | 64.1 |
| acetamido | CC(=O)NCNS(=O)(=O)CC#N | CC(=O)NCN[S](=O)=O + [CH2]C#N | 64.3 |
| benzyl | N#CCS(=O)(=O)NCCc1ccccc1 | [CH2]C#N + O=[S](=O)NCCc1ccccc1 | 64.5 |
| hydroxy | N#CCS(=O)(=O)NCO | [CH2]C#N + O=[S](=O)NCO | 64.5 |
| methylsulfonyl | CS(=O)(=O)CNS(=O)(=O)CC#N | CS(=O)(=O)CN[S](=O)=O + [CH2]C#N | 64.6 |
| methoxy | COCNS(=O)(=O)CC#N | COCN[S](=O)=O + [CH2]C#N | 64.6 |
| dimethylamino | CN(C)CNS(=O)(=O)CC#N | CN(C)CN[S](=O)=O + [CH2]C#N | 64.7 |

## Deprotonation enthalpy

| substituent | molecule | product | deprotonation enthalpy (kcal/mol) |
| --- | --- | --- | --- |
| carboxymethyl | CS(=O)CCCC(=O)O | [CH2-]S(=O)CCCC(=O)O | 358.1 |
| cyano | CS(=O)CCC#N | [CH2-]S(=O)CCC#N | 363.2 |
| dihydroxyboryl | CS(=O)CCB(O)O | [CH2-]S(=O)CCB(O)O | 363.7 |
| trifluoromethoxy | CS(=O)CCOC(F)(F)F | [CH2-]S(=O)CCOC(F)(F)F | 365.5 |
| 4-(trifluoromethyl)phenyl | CS(=O)CCc1ccc(C(F)(F)F)cc1 | [CH2-]S(=O)CCc1ccc(C(F)(F)F)cc1 | 367.0 |
| chloro | CS(=O)CCCl | [CH2-]S(=O)CCCl | 367.3 |
| hydroxymethyl | CS(=O)CCCO | [CH2-]S(=O)CCCO | 367.4 |
| 2-hydroxyethyl | CS(=O)CCCCO | [CH2-]S(=O)CCCCO | 368.2 |
| chloromethyl | CS(=O)CCCCl | [CH2-]S(=O)CCCCl | 369.4 |
| 4-fluorophenyl | CS(=O)CCc1ccc(F)cc1 | [CH2-]S(=O)CCc1ccc(F)cc1 | 369.5 |
| mercapto | CS(=O)CCS | [CH2-]S(=O)CCS | 370.1 |
| fluoromethyl | CS(=O)CCCF | [CH2-]S(=O)CCCF | 370.8 |
| methoxycarbonyl | COC(=O)CCS(C)=O | [CH2-]S(=O)CCC(=O)OC | 371.8 |
| benzyl | CS(=O)CCCc1ccccc1 | [CH2-]S(=O)CCCc1ccccc1 | 372.1 |
| 4-methoxyphenyl | COc1ccc(CCS(C)=O)cc1 | [CH2-]S(=O)CCc1ccc(OC)cc1 | 372.1 |
| 4-aminophenyl | CS(=O)CCc1ccc(N)cc1 | [CH2-]S(=O)CCc1ccc(N)cc1 | 372.9 |
| propynyl | CC#CCCS(C)=O | [CH2-]S(=O)CCC#CC | 373.5 |
| ethyl | CCCCS(C)=O | [CH2-]S(=O)CCCC | 374.3 |
| cyclopropyl | CS(=O)CCC1CC1 | [CH2-]S(=O)CCC1CC1 | 374.6 |
| methyl | CCCS(C)=O | [CH2-]S(=O)CCC | 374.7 |